## Computed acidities of NCc1cc(N)ncn1 (gas phase, 298.15 K, machine-learned potential, ±0.02 eV)

ion formed,atom,deprotonation enthalpy (eV)
[NH-]c1cc(CN)ncn1,N,15.189
[NH-]Cc1cc(N)ncn1,N,16.720